Calculated bond strengths of C=NOC(=O)CC1CC1 (gas phase, 298.15 K, ±0.5 kcal/mol):

bond: radicals formed, bond dissociation enthalpy (kcal/mol)
N-O: C=[N] + [O]C(=O)CC1CC1, 49.3
C-O: C=N[O] + O=[C]CC1CC1, 71.8
C-C: C=NO[C]=O + [CH2]C1CC1, 88.3
C-C: [CH2]C(=O)ON=C + [CH]1CC1, 94.8
C-H: [CH]=NOC(=O)CC1CC1 + hydrogen atom ([H]), 104.5
C-H: C=NOC(=O)[CH]C1CC1 + hydrogen atom ([H]), 90.3
C-H: C=NOC(=O)C[C]1CC1 + hydrogen atom ([H]), 106.6
C-H: C=NOC(=O)CC1[CH]C1 + hydrogen atom ([H]), 108.9